Pair of linked rings of single atoms of Al and O, Al12O12, computed

Start (Å):
O 3.26 -0.00 -0.03
Al 2.70 1.55 0.11
O 1.56 2.64 -0.05
Al -0.02 3.18 -0.04
O -1.68 2.77 -0.15
Al -2.75 1.49 0.06
O -3.13 0.10 0.00
Al -2.80 -1.55 0.03
O -1.64 -2.78 -0.07
Al 0.08 -3.21 -0.04
O 1.54 -2.56 -0.03
Al 2.67 -1.62 0.04
O 6.55 -0.03 -0.02
Al 5.88 -0.05 1.61
O 4.82 -0.01 2.65
Al 3.21 0.06 3.09
O 1.56 -0.01 2.83
Al 0.49 0.03 1.52
O 0.22 0.16 0.03
Al 0.62 0.09 -1.55
O 1.74 0.01 -2.86
Al 3.23 -0.02 -3.14
O 4.86 0.04 -2.67
Al 5.99 0.05 -1.59

Relaxed: Al12O12
Energy released: 21.1 eV, ±2%

---

Spider of single atoms of S, S39

Start (Å):
S 2.39 -0.02 0.03
S 1.34 1.76 0.03
S -0.55 2.01 0.02
S -1.94 0.87 0.07
S -1.80 -0.92 0.05
S -0.55 -1.97 -0.08
S 1.32 -1.71 0.01
S 3.95 1.66 1.00
S 5.61 2.30 1.77
S 6.84 2.87 0.04
S 8.12 3.49 -1.55
S 1.55 3.90 1.01
S 2.28 5.55 1.70
S 2.79 6.82 0.19
S 3.29 8.15 -1.42
S -1.61 3.84 1.03
S -2.31 5.56 1.82
S -2.79 6.89 0.14
S -3.39 8.03 -1.50
S -3.85 1.55 1.05
S -5.66 2.26 1.69
S -6.85 2.74 0.12
S -8.05 3.33 -1.47
S -3.77 -1.73 0.97
S -5.58 -2.32 1.69
S -6.86 -2.84 0.12
S -8.11 -3.43 -1.48
S -1.59 -3.97 1.07
S -2.27 -5.72 1.77
S -2.80 -6.86 0.14
S -3.29 -8.17 -1.48
S 1.73 -3.87 1.07
S 2.25 -5.58 1.72
S 2.90 -6.91 0.24
S 3.48 -8.20 -1.51
S 4.03 -1.60 1.01
S 5.57 -2.25 1.70
S 6.82 -2.95 0.22
S 8.22 -3.19 -1.50

Relaxed: S8, S7, 4 S4 and 4 S2
Energy released: 35.8 eV, ±2%

Relaxed positions (Å):
S (1.51, 0.43, -1.98); S (0.99, 1.55, -0.42); S (-1.13, 1.98, -0.61); S (-1.79, 1.07, -2.25); S (-2.18, -0.91, -1.73); S (-0.63, -1.90, -2.62); S (1.02, -1.54, -1.46); S (4.40, 0.62, 0.33); S (5.08, 1.31, 1.96); S (6.16, 3.10, -1.30); S (6.91, 3.57, -2.97); S (1.60, 1.95, 3.17); S (2.31, 3.42, 4.16); S (3.28, 4.38, 0.80); S (2.85, 4.84, -1.00); S (-0.50, 2.29, 3.13); S (-0.77, 3.91, 4.09); S (0.24, 5.06, 0.84); S (0.78, 5.30, -0.97); S (-3.76, 1.48, 1.65); S (-5.59, 1.66, 2.13); S (-5.64, 0.56, -1.54); S (-5.46, 1.41, -3.23); S (-4.93, -1.39, 1.46); S (-6.39, -0.30, 1.99); S (-5.82, -1.52, -1.99); S (-5.71, -1.60, -3.89); S (-0.84, -0.95, 1.68); S (-1.46, -1.50, 3.39); S (-2.55, -3.89, 0.41); S (-3.48, -4.33, -1.18); S (1.14, -3.91, 2.39); S (2.52, -5.26, 2.23); S (2.58, -5.36, -0.11); S (0.83, -4.78, -0.62); S (2.31, -2.03, 2.15); S (4.10, -2.50, 2.77); S (5.13, -3.39, 1.00); S (3.77, -3.48, -0.39)

Heated to 2200 K, 1.5 ps at each temperature: S12, S7, 2 S4, 2 S3 and 3 S2

---

Spiral of single atoms of Si, Si29

Start (Å):
Si -0.46 0.96 0.01
Si -1.69 0.02 -0.10
Si -1.33 -1.76 -0.00
Si 0.16 -2.53 -0.00
Si 1.70 -2.17 0.01
Si 3.01 -0.89 0.13
Si 3.37 0.66 0.00
Si 2.81 2.33 0.05
Si 1.58 3.61 -0.05
Si 0.08 4.04 -0.05
Si -1.65 3.99 -0.03
Si -3.22 3.12 0.05
Si -4.29 1.88 0.11
Si -4.82 0.56 -0.04
Si -4.88 -1.36 -0.02
Si -4.35 -2.87 0.01
Si -3.33 -4.37 0.07
Si -1.84 -5.21 -0.01
Si -0.26 -5.79 -0.09
Si 1.45 -5.75 0.08
Si 3.12 -5.21 0.06
Si 4.54 -4.20 -0.06
Si 5.64 -2.96 0.01
Si 6.27 -1.43 0.08
Si 6.56 0.31 -0.02
Si 6.52 1.97 -0.13
Si 5.89 3.57 0.03
Si 4.79 4.89 0.04
Si 3.79 6.15 -0.02

Relaxed: Si29
Energy released: 12976 kJ/mol, ±2%

Relaxed positions (Å):
Si (-0.27, -0.60, -2.74); Si (-2.24, 0.73, -2.65); Si (-0.81, 0.43, -0.52); Si (0.83, -1.23, 1.67); Si (2.30, -3.02, 1.69); Si (4.44, -3.06, 2.65); Si (4.42, -0.65, 2.49); Si (2.41, 0.48, 1.81); Si (2.84, 0.58, -0.71); Si (1.14, 1.24, -2.30); Si (0.64, 3.43, -2.71); Si (-1.66, 2.88, -3.49); Si (-2.25, 2.91, -1.23); Si (-3.34, 0.87, -0.58); Si (-4.49, -0.27, 1.02); Si (-2.27, -0.65, 1.12); Si (-1.10, -1.82, 2.85); Si (-0.67, -3.25, 0.97); Si (0.38, -1.74, -0.72); Si (-0.42, -4.06, -1.10); Si (1.61, -4.71, 0.20); Si (2.52, -2.65, -0.82); Si (4.25, -1.37, -1.66); Si (4.86, -2.14, 0.50); Si (6.19, -0.14, 1.08); Si (4.46, 1.42, 0.76); Si (3.28, 2.66, 2.51); Si (2.09, 2.60, 0.55); Si (0.03, 2.67, -0.53)

---

Spring of single atoms of Ca and F, Ca12F12

Start (Å):
Ca (2.49, 1.85, 0.45); F (0.83, 2.97, 0.91); Ca (-1.10, 2.96, 1.29); F (-2.75, 1.67, 1.69); Ca (-3.08, -0.23, 2.13); F (-2.31, -1.98, 2.52); Ca (-0.60, -3.17, 3.04); F (1.41, -2.81, 3.35); Ca (2.82, -1.48, 3.98); F (3.15, 0.58, 4.28); Ca (2.13, 2.30, 4.72); F (0.44, 3.07, 5.08); Ca (-1.68, 2.68, 5.49); F (-2.93, 1.18, 5.94); Ca (-3.03, -0.89, 6.46); F (-1.89, -2.56, 6.86); Ca (-0.03, -3.29, 7.30); F (1.89, -2.52, 7.69); Ca (3.00, -0.91, 8.12); F (2.93, 1.07, 8.51); Ca (1.67, 2.67, 9.00); F (-0.24, 3.08, 9.41); Ca (-2.11, 2.37, 9.84); F (-3.23, 0.66, 10.25)

Relaxed: Ca12F12
Energy released: 8.3 eV, ±2%

Relaxed positions (Å):
Ca (-1.04, 1.32, 1.61); F (-3.08, 0.75, 1.44); Ca (-3.70, -0.39, 3.13); F (-4.19, -2.45, 2.73); Ca (-2.85, -4.05, 3.14); F (-1.35, -3.91, 1.64); Ca (0.11, -2.35, 1.93); F (1.87, -1.95, 3.05); Ca (1.79, 0.04, 3.90); F (3.58, 1.16, 4.39); Ca (3.36, 2.40, 6.08); F (1.78, 4.00, 5.82); Ca (0.27, 3.81, 4.12); F (-0.99, 3.56, 5.93); Ca (-1.70, 1.32, 5.91); F (-1.53, -0.59, 7.03); Ca (-1.02, -2.45, 5.99); F (0.45, -2.33, 7.55); Ca (0.51, -0.22, 8.05); F (1.64, 0.43, 9.80); Ca (2.80, 2.19, 9.83); F (1.27, 3.67, 9.63); Ca (0.46, 3.55, 7.64); F (-0.67, 1.73, 7.96)

---

Spring of single atoms of H, Na and O, Na8H8O9

Start (Å):
O (2.49, 0.07, -0.02); H (2.05, 1.48, 0.24); Na (0.58, 2.39, 0.64); O (-0.85, 2.39, 1.01); H (-2.25, 1.42, 1.42); Na (-2.46, -0.22, 1.71); O (-1.90, -1.69, 2.08); H (-0.57, -2.52, 2.35); Na (1.05, -2.15, 2.71); O (2.18, -1.14, 3.10); H (2.48, 0.39, 3.41); Na (1.74, 1.72, 3.76); O (0.33, 2.50, 4.13); H (-1.34, 2.18, 4.37); Na (-2.32, 0.91, 4.79); O (-2.42, -0.64, 5.14); H (-1.58, -1.97, 5.51); Na (-0.06, -2.46, 5.85); O (1.49, -2.10, 6.18); H (2.46, -0.79, 6.57); Na (2.31, 0.87, 6.76); O (1.38, 2.10, 7.05); H (-0.25, 2.46, 7.58); Na (-1.65, 1.89, 7.90); O (-2.52, 0.54, 8.22)

Relaxed: Na8H8O9
Energy released: 59.1 eV, ±2%

Relaxed positions (Å):
O (1.81, 1.16, 1.99); H (1.33, 0.31, 1.83); Na (-0.63, 1.39, 2.08); O (-2.81, 0.95, 2.27); H (-3.53, 1.42, 1.85); Na (-2.16, -1.11, 2.13); O (-0.01, -0.83, 1.66); H (0.33, -1.24, 0.86); Na (0.56, -1.47, 3.83); O (2.37, -0.01, 3.80); H (3.07, -0.13, 3.15); Na (1.75, 2.16, 4.08); O (-0.51, 2.34, 4.18); H (-1.03, 3.13, 3.97); Na (-2.42, 0.86, 4.49); O (-1.77, -1.42, 4.33); H (-2.31, -2.19, 4.52); Na (-1.05, -1.17, 6.49); O (1.02, -1.78, 6.11); H (1.33, -2.62, 6.44); Na (2.41, -0.09, 6.04); O (2.00, 2.08, 6.32); H (2.59, 2.58, 6.89); Na (-0.18, 2.38, 6.43); O (-1.81, 0.92, 6.71)

---

Stick-man of single atoms of O and P, P10O9

Start (Å):
P (1.63, -0.06, -0.03); P (0.72, 1.39, -0.03); P (-0.88, 1.34, -0.00); P (-1.61, -0.05, 0.04); P (-0.72, -1.38, -0.01); P (0.78, -1.39, 0.05); O (-0.07, -3.20, -0.13); O (0.02, -4.77, -0.13); O (0.03, -6.38, 0.10); P (-3.71, -2.48, -0.11); P (-2.26, -2.82, 0.05); P (2.19, -3.16, -0.19); P (3.75, -3.11, -0.02); O (-2.59, -10.52, -0.17); O (-1.91, -9.36, -0.02); O (-1.17, -8.04, 0.02); O (1.15, -8.13, 0.02); O (1.91, -9.34, -0.00); O (2.57, -10.51, 0.05)

Relaxed: P6O, O3, 2 O2, 2 P2 and O
Energy released: 1306 kcal/mol, ±2%

Heated to 2200 K, 1.5 ps at each temperature: P8O2, 3 O2 (oxygen), P2 and O